Calculated conformers (isolated molecules, atoms numbered as in the SMILES, hydrogens last, from a machine-learned potential, ±0.004 eV)

C=C/C=C(/N)C(=O)SC

conformer: shape | ΔE (eV)
- 1: C1-C2-C3-C4 -177°; C3-C4-N5-H14 157°; C3-C4-C6-O7 -157°; C4-C6-S8-C9 178° | 0.000
- 2: C1-C2-C3-C4 -179°; C3-C4-N5-H14 -34°; C3-C4-C6-O7 -30°; C4-C6-S8-C9 178° | 0.037
- 3: C1-C2-C3-C4 41°; C3-C4-N5-H14 24°; C3-C4-C6-O7 -130°; C4-C6-S8-C9 178° | 0.199
- 4: C1-C2-C3-C4 36°; C3-C4-N5-H14 -15°; C3-C4-C6-O7 -118°; C4-C6-S8-C9 179° | 0.246

C=C/C=C(\N)C(=O)SC

- 1: C1-C2-C3-C4 175°; C3-C4-N5-H14 -164°; C3-C4-C6-O7 169°; C4-C6-S8-C9 177° | 0.000
- 2: C1-C2-C3-C4 24°; C3-C4-N5-H14 160°; C3-C4-C6-O7 -167°; C4-C6-S8-C9 -178° | 0.054
- 3: C1-C2-C3-C4 -177°; C3-C4-N5-H14 -141°; C3-C4-C6-O7 17°; C4-C6-S8-C9 -176° | 0.112

C=C/C=C(\N)C(=O)[Si](C)(C)C

- 1: C1-C2-C3-C4 -177°; C3-C4-N5-H16 30°; C3-C4-C6-O7 -175°; C4-C6-Si8-C9 176° | 0.000
- 2: C1-C2-C3-C4 -177°; C3-C4-N5-H16 29°; C3-C4-C6-O7 -173°; C4-C6-Si8-C9 17° | 0.022
- 3: C1-C2-C3-C4 24°; C3-C4-N5-H16 163°; C3-C4-C6-O7 -172°; C4-C6-Si8-C9 -67° | 0.058
- 4: C1-C2-C3-C4 -178°; C3-C4-N5-H16 -11°; C3-C4-C6-O7 22°; C4-C6-Si8-C9 179° | 0.250

C=C/C=C(/NC(C)=O)C(=O)C#CC

- 1: C1-C2-C3-C4 -180°; C3-C4-N5-C6 0°; C4-N5-C6-C7 180°; C3-C4-C9-O10 180°; hydrogen bond N5-H···O10 2.01 Å | 0.000
- 2: C1-C2-C3-C4 179°; C3-C4-N5-C6 -4°; C4-N5-C6-C7 -176°; C3-C4-C9-O10 -179°; hydrogen bond N5-H···O10 2.01 Å | 0.002
- 3: C1-C2-C3-C4 180°; C3-C4-N5-C6 -1°; C4-N5-C6-C7 178°; C3-C4-C9-O10 -5° | 0.126
- 4: C1-C2-C3-C4 -51°; C3-C4-N5-C6 -4°; C4-N5-C6-C7 -178°; C3-C4-C9-O10 169°; hydrogen bond N5-H···O10 2.05 Å | 0.213
- 5: C1-C2-C3-C4 179°; C3-C4-N5-C6 -44°; C4-N5-C6-C7 3°; C3-C4-C9-O10 -170° | 0.231

C=C/C=C(/NC(C)=O)C(=O)C#N

- 1: C1-C2-C3-C4 180°; C3-C4-N5-C6 1°; C4-N5-C6-C7 -178°; C3-C4-C9-O10 180° | 0.000
- 2: C1-C2-C3-C4 180°; C3-C4-N5-C6 137°; C4-N5-C6-C7 -179°; C3-C4-C9-O10 -31° | 0.114
- 3: C1-C2-C3-C4 180°; C3-C4-N5-C6 -17°; C4-N5-C6-C7 -173°; C3-C4-C9-O10 -5° | 0.127
- 4: C1-C2-C3-C4 -47°; C3-C4-N5-C6 -8°; C4-N5-C6-C7 -178°; C3-C4-C9-O10 170° | 0.170
- 5: C1-C2-C3-C4 -47°; C3-C4-N5-C6 -13°; C4-N5-C6-C7 -173°; C3-C4-C9-O10 170° | 0.173

C=C/C=C(/NC(C)=O)C(=O)CC#N

- 1: C1-C2-C3-C4 -180°; C3-C4-N5-C6 146°; C4-N5-C6-C7 176°; C3-C4-C9-O10 -37°; C4-C9-C11-C12 -24° | 0.000
- 2: C1-C2-C3-C4 180°; C3-C4-N5-C6 -141°; C4-N5-C6-C7 179°; C3-C4-C9-O10 36°; C4-C9-C11-C12 32° | 0.009
- 3: C1-C2-C3-C4 -174°; C3-C4-N5-C6 1°; C4-N5-C6-C7 -179°; C3-C4-C9-O10 -176°; C4-C9-C11-C12 -87°; hydrogen bond N5-H···O10 2.03 Å | 0.052
- 4: C1-C2-C3-C4 179°; C3-C4-N5-C6 -2°; C4-N5-C6-C7 -177°; C3-C4-C9-O10 -180°; C4-C9-C11-C12 -178°; hydrogen bond N5-H···O10 2.02 Å | 0.053
- 5: C1-C2-C3-C4 -57°; C3-C4-N5-C6 -4°; C4-N5-C6-C7 -179°; C3-C4-C9-O10 165°; C4-C9-C11-C12 -42° | 0.161